# Computed dissociation curves (isolated molecules, molecules kept rigid in the shapes that they have in contact, zero with the same shapes far apart, ±0.004 eV)

## O=NCCCl and Cc1ccccc1, C···C

distance (Å): interaction energy (eV)
- 3.12: -0.115
- 3.32: -0.211
- 3.52: -0.234
- 3.72: -0.221
- 3.92: -0.195
- 4.22: -0.152
- 4.52: -0.115
- 5.02: -0.072
- 5.52: -0.046
- 6.52: -0.021
- 7.52: -0.011
- 9.52: -0.004

## C=CSC and CC=O, S···C

- 2.93: -0.116
- 3.13: -0.204
- 3.33: -0.225
- 3.53: -0.213
- 3.73: -0.188
- 4.03: -0.147
- 4.33: -0.112
- 4.83: -0.071
- 5.33: -0.046
- 6.33: -0.021
- 7.33: -0.012
- 9.33: -0.005

## CC=O and NN, C···N

- 2.56: -0.118
- 2.76: -0.218
- 2.96: -0.241
- 3.16: -0.228
- 3.36: -0.200
- 3.66: -0.156
- 3.96: -0.118
- 4.46: -0.074
- 4.96: -0.048
- 5.96: -0.022
- 6.96: -0.012
- 8.96: -0.005

## C[C@@H](C=O)CCl and c1cnc[nH]1, Cl···C

- 3.27: -0.208
- 3.47: -0.315
- 3.67: -0.341
- 3.87: -0.326
- 4.07: -0.292
- 4.37: -0.235
- 4.67: -0.184
- 5.17: -0.122
- 5.67: -0.084
- 6.67: -0.044
- 7.67: -0.026
- 9.67: -0.012